Calculated positions (Å) and forces (meV/Å, ±9), distorted molecules. Atoms in the order of the SMILES, hydrogens last

N#Cc1ccc([C@H]2C=C[C@@H](N)C=C2)cc1

Energy above the relaxed shape: 10342 meV

27
positions, forces
N -5.301 -2.664 -0.915 7714 3409 -1312
C -4.134 -2.143 -1.049 -20118 -8692 1419
C -3.047 -1.622 -0.890 14191 5281 51
C -2.229 -1.705 -1.989 5261 1338 -3612
C -0.769 -1.170 -2.069 -3325 -891 975
C -0.378 -0.557 -0.875 5862 -282 -4897
C 1.077 0.024 -0.694 -9111 5675 -13858
C 0.785 1.714 -0.674 7596 -7499 6870
C 1.623 2.197 0.264 -3453 57 1090
C 2.273 1.424 1.528 3855 4705 -6771
N 1.925 1.688 2.793 -5499 2200 4210
C 2.466 0.063 1.165 1816 -1864 3552
C 1.832 -0.479 0.156 7715 -9969 9196
C -1.143 -0.472 0.166 -1430 286 3340
C -2.306 -1.038 0.210 -8401 -2180 745
H -2.472 -2.081 -2.984 -796 -269 548
H -0.137 -1.286 -3.018 -1121 204 1738
H 1.504 -0.231 -1.862 -673 930 2719
H 0.239 1.983 -1.386 -4341 2949 -5604
H 1.345 3.202 0.432 843 1708 619
H 3.194 2.064 1.413 499 -1333 126
H 1.797 2.710 3.029 1538 -1025 -621
H 0.881 1.592 2.767 571 -1136 819
H 3.072 -0.503 2.000 -1252 695 -2083
H 2.043 -1.945 0.323 -841 4074 -1214
H -0.921 -0.069 1.090 1438 1162 1512
H -3.070 -1.020 1.016 1462 463 444

Bond to hydrogen, length, relaxed length, force on H away from its neighbour:
C4–H16 1.091 1.080 -230
C5–H17 1.146 1.082 -2078
C7–H18 1.269 1.096 -2915
C8–H19 0.937 1.084 7637
C9–H20 1.056 1.085 1502
C10–H21 1.127 1.095 -362
N11–H22 1.057 1.012 -1316
N11–H23 1.049 1.013 -485
C12–H24 1.177 1.082 -2457
C13–H25 1.490 1.083 -4262
C14–H26 1.032 1.082 2116
C15–H27 1.111 1.080 -676

C=C[C@@H](C#CC)OC/C=C\c1ccccc1

Energy above the relaxed shape: 686 meV

32
positions, forces
C 1.246 3.845 -1.611 23 3 -24
C 0.169 3.635 -0.862 -37 -15 35
C -0.669 2.388 -0.887 -13 39 -14
C -0.117 1.322 -1.732 8 -33 -18
C 0.325 0.404 -2.379 6 4 4
C 0.859 -0.721 -3.141 -38 -4 9
O -0.806 1.966 0.465 3 -18 24
C -1.775 0.932 0.612 13 -5 -13
C -1.866 0.550 2.053 -7 17 -12
C -1.255 -0.506 2.608 8 -8 15
C -0.332 -1.439 1.941 -33 66 18
C -0.386 -2.800 2.255 341 27 -326
C 0.466 -3.707 1.638 1828 -560 -1542
C 1.483 -3.347 0.653 -6985 7355 4970
C 1.483 -1.907 0.410 869 -2278 -380
C 0.625 -1.000 1.021 31 -459 30
H 1.792 4.774 -1.546 3 10 2
H 1.600 3.094 -2.303 3 0 1
H -0.181 4.384 -0.163 5 -8 -12
H -1.667 2.647 -1.270 8 -4 5
H 0.674 -1.653 -2.609 3 5 -1
H 0.387 -0.785 -4.120 3 4 9
H 1.933 -0.617 -3.284 20 6 -5
H -1.495 0.070 0.000 -12 10 1
H -2.745 1.302 0.259 6 -3 4
H -2.497 1.166 2.680 4 -10 0
H -1.461 -0.717 3.652 -1 -4 -10
H -1.111 -3.149 2.978 33 -50 -17
H 0.402 -4.758 1.884 -174 -48 172
H 2.072 -3.967 0.235 4046 -4253 -2865
H 2.222 -1.549 -0.294 -13 244 -26
H 0.707 0.055 0.799 49 -33 -33

Bond to hydrogen, length, relaxed length, force on H away from its neighbour:
C1–H17 1.080 1.080 10
C1–H18 1.081 1.081 0
C2–H19 1.083 1.083 -15
C3–H20 1.100 1.100 -10
C6–H21 1.089 1.089 -5
C6–H22 1.089 1.089 -10
C6–H23 1.088 1.088 21
C8–H24 1.094 1.094 -12
C8–H25 1.097 1.097 -8
C9–H26 1.082 1.082 -8
C10–H27 1.085 1.085 -9
C12–H28 1.082 1.082 -17
C13–H29 1.081 1.081 96
C14–H30 0.952 1.082 6532
C15–H31 1.082 1.082 89
C16–H32 1.081 1.081 -22

N[C@@H](Cc1ccncc1)C(=O)O

Energy above the relaxed shape: 9825 meV

22
positions, forces
N 1.203 1.463 1.032 -4244 9996 -446
C 1.720 0.261 0.925 -6798 -5195 7220
C 0.243 -0.876 1.258 2373 -416 -7142
C -0.696 -0.512 -0.083 -2744 3709 15847
C -0.779 -0.957 -1.215 10964 -7794 -5745
C -1.580 -0.672 -2.152 -9760 2983 -6822
N -2.750 0.118 -1.857 4327 -2275 348
C -2.713 0.426 -0.518 -12115 6402 -8887
C -1.961 0.151 0.387 9716 -1784 9994
C 2.401 -0.198 -0.137 5651 -6439 -9458
O 2.618 -1.439 -0.738 -1690 6986 4355
O 2.951 0.894 -0.763 768 -3861 -1519
H 1.290 2.072 1.948 -89 -2230 -2739
H 0.282 1.881 0.447 3369 -2083 1873
H 1.986 0.134 1.935 2004 -1426 826
H 0.589 -1.913 1.049 -110 691 634
H -0.173 -0.702 2.193 -784 668 1329
H 0.325 -1.586 -1.442 -3188 1313 -105
H -1.717 -1.016 -3.238 1233 224 1907
H -3.634 1.206 -0.418 1856 -1978 673
H -2.053 0.538 1.562 102 -1075 -3463
H 2.565 1.527 -0.229 -842 3583 1320

Bond to hydrogen, length, relaxed length, force on H away from its neighbour:
N1–H13 1.103 1.009 -3512
N1–H14 1.168 1.013 -4339
C2–H15 1.052 1.093 1472
C3–H16 1.113 1.089 -797
C3–H17 1.038 1.091 1623
C5–H18 1.291 1.081 -3348
C6–H19 1.147 1.083 -2019
C8–H20 1.211 1.082 -2630
C9–H21 1.241 1.082 -3623
O12–H22 0.914 0.977 3609

CS(=O)(=O)[C@@H]1COC(=O)[C@H]1Cc1ccccc1

Energy above the relaxed shape: 6093 meV

31
positions, forces
C -2.873 -0.021 2.084 -1641 -3720 -966
S -1.841 -1.364 1.333 5215 16955 1723
O -2.640 -2.224 0.833 -9871 -12680 -6017
O -0.797 -1.523 2.194 4224 -1998 3446
C -1.171 -0.346 -0.172 -5231 -8898 -102
C -2.318 -0.099 -1.133 4421 7152 -939
O -1.584 0.030 -2.444 1305 -1349 1959
C -0.468 -0.791 -2.249 -2570 -714 -3799
O 0.154 -1.096 -3.204 1919 74 -1504
C -0.386 -1.453 -0.983 5342 13009 2601
C 1.144 -1.348 -0.450 -223 -1344 -1972
C 1.853 -0.078 -0.198 -2025 64 -2004
C 2.149 0.731 -1.299 2681 4508 3921
C 2.729 2.054 -0.998 -604 -1658 -124
C 2.809 2.506 0.372 1176 1342 -4832
C 2.447 1.708 1.341 -1740 -2170 5123
C 1.962 0.401 1.040 -1188 831 5188
H -3.634 0.276 1.355 146 -120 165
H -3.359 -0.504 2.958 397 675 -312
H -2.221 0.733 2.267 1688 2271 1034
H -0.598 0.344 0.188 3055 4607 1565
H -2.561 1.009 -1.095 -1093 -1607 649
H -3.019 -0.765 -1.360 -3106 -2765 251
H -0.617 -2.322 -0.847 -3201 -9584 773
H 1.776 -1.807 -1.202 -238 -691 -323
H 1.141 -1.981 0.384 254 -744 1421
H 2.207 0.385 -2.237 -260 -1219 -3284
H 3.171 2.716 -1.789 -773 -859 723
H 3.231 3.477 0.472 99 621 544
H 2.383 2.057 2.481 400 -788 -2723
H 1.443 -0.147 1.960 1443 796 -2184

Bond to hydrogen, length, relaxed length, force on H away from its neighbour:
C1–H18 1.095 1.087 -244
C1–H19 1.111 1.089 -713
C1–H20 1.013 1.086 2962
C5–H21 0.966 1.091 5683
C6–H22 1.135 1.086 -1313
C6–H23 0.993 1.090 3989
C10–H24 0.909 1.096 10087
C11–H25 1.084 1.090 378
C11–H26 1.047 1.089 1581
C13–H27 1.001 1.082 3482
C14–H28 1.122 1.081 -1321
C15–H29 1.063 1.080 657
C16–H30 1.194 1.080 -2852
C17–H31 1.190 1.083 -2684

C=CC/C=C(/O)CBr

Energy above the relaxed shape: 708 meV

17
positions, forces
C -0.734 1.491 -1.698 -5328 1359 630
C -1.704 0.841 -0.979 1478 573 -206
C -1.352 -0.394 -0.175 -2033 -969 2308
C -0.024 -1.034 -0.387 111 100 -1701
C 1.063 -0.800 0.348 974 -96 552
O 2.291 -1.368 -0.020 -1114 544 134
C 1.125 0.099 1.589 -864 -529 -1823
Br 1.825 -0.842 3.051 456 -800 1284
H -1.067 2.420 -2.219 760 -900 331
H 0.224 1.171 -1.682 2826 -868 -237
H -2.740 1.236 -0.868 951 -409 -337
H -1.522 -0.185 1.008 224 -400 -2695
H -2.109 -1.221 -0.430 727 1220 501
H 0.057 -1.608 -1.363 211 571 1490
H 2.811 -1.485 0.778 66 -30 131
H 1.818 0.880 1.418 576 799 -283
H 0.168 0.527 1.865 -21 -168 -79

Bond to hydrogen, length, relaxed length, force on H away from its neighbour:
C1–H9 1.116 1.079 -1131
C1–H10 1.010 1.080 2951
C2–H11 1.114 1.084 -1063
C3–H12 1.213 1.093 -2728
C3–H13 1.150 1.093 -1467
C4–H14 1.135 1.083 -1555
O6–H15 0.960 0.963 148
C7–H16 1.058 1.086 1013
C7–H17 1.084 1.081 -68

C=C(C)[C@@](O)(CP(C)C)OC

Energy above the relaxed shape: 1241 meV

28
positions, forces
C -1.947 1.636 1.784 735 2517 609
C -0.763 1.413 1.180 -2411 2242 516
C 0.158 2.537 0.785 -2718 898 1422
C -0.424 0.108 0.733 871 -4405 -2438
O -1.291 -0.876 1.280 -785 68 -117
C -0.380 -0.058 -0.840 -2208 -947 855
P -0.053 -1.808 -1.436 10 318 3193
C -0.630 -1.705 -3.062 2824 1294 -3208
C 1.711 -1.640 -1.629 2690 362 33
O 0.876 -0.247 1.107 937 -237 -581
C 1.056 -0.262 2.479 -603 2700 1247
H -2.142 2.704 2.134 101 -1498 -619
H -2.691 0.920 2.050 -5 -557 -55
H -0.218 3.470 1.319 628 -994 -1073
H 1.092 2.299 1.129 2545 -310 827
H 0.216 2.628 -0.273 -140 400 -820
H -1.279 -1.728 0.790 501 1088 83
H -1.402 0.173 -1.184 213 47 67
H 0.274 0.594 -1.347 989 945 -312
H -0.242 -2.498 -3.698 -253 -638 348
H -0.138 -0.848 -3.607 -631 -226 623
H -1.645 -1.618 -3.194 -2393 52 -61
H 2.259 -1.531 -0.644 -1015 -172 -919
H 2.077 -0.763 -2.241 -711 -737 410
H 2.139 -2.540 -2.093 -159 149 22
H 2.074 -0.458 2.687 1009 -498 73
H 0.875 0.817 2.869 118 -1706 -167
H 0.399 -0.946 2.998 -141 -156 43

Bond to hydrogen, length, relaxed length, force on H away from its neighbour:
C1–H12 1.141 1.081 -1610
C1–H13 1.066 1.078 364
C3–H14 1.139 1.088 -1525
C3–H15 1.023 1.089 2673
C3–H16 1.063 1.091 842
O5–H17 0.983 0.966 -978
C6–H18 1.103 1.092 -208
C6–H19 1.054 1.091 1349
C8–H20 1.088 1.089 171
C8–H21 1.129 1.092 -748
C8–H22 1.027 1.090 2377
C9–H23 1.132 1.087 -1307
C9–H24 1.130 1.092 -1024
C9–H25 1.099 1.090 -193
C11–H26 1.057 1.086 1078
C11–H27 1.162 1.092 -1659
C11–H28 1.081 1.089 205

C[C@@H]1CCC[C@H]1ON=O

Energy above the relaxed shape: 442 meV

20
positions, forces
C 1.087 1.107 -1.449 -1856 -363 -608
C 0.045 0.199 -0.809 328 -2157 -667
C -1.279 0.812 -0.459 -1543 838 -985
C -1.972 -0.143 0.516 724 -1504 53
C -0.839 -1.012 1.134 1118 2086 1408
C 0.437 -0.386 0.553 956 1014 173
O 1.546 -1.316 0.468 -1646 -68 -559
N 2.670 -0.867 1.147 -2430 2858 665
O 3.512 -1.619 1.056 3350 -2622 -175
H 1.191 1.954 -0.838 356 1292 840
H 2.023 0.654 -1.594 1205 -799 9
H 0.751 1.451 -2.430 -82 -33 88
H -0.153 -0.709 -1.473 242 1051 588
H -1.928 0.949 -1.361 598 69 629
H -1.158 1.808 -0.015 117 -177 -5
H -2.513 0.311 1.311 -506 680 334
H -2.644 -0.840 0.013 -122 312 -146
H -0.792 -0.968 2.268 -221 -273 -1410
H -0.822 -2.000 0.795 -389 -1653 -288
H 0.801 0.484 1.142 -197 -553 55

Bond to hydrogen, length, relaxed length, force on H away from its neighbour:
C1–H10 1.050 1.091 1567
C1–H11 1.050 1.089 1418
C1–H12 1.093 1.090 -64
C2–H13 1.142 1.094 -1219
C3–H14 1.120 1.089 -845
C3–H15 1.097 1.093 -150
C4–H16 1.063 1.088 797
C4–H17 1.091 1.089 -57
C5–H18 1.136 1.088 -1427
C5–H19 1.045 1.090 1650
C6–H20 1.112 1.093 -468